# Geometry and vibrations, calculated (isolated molecules, Å, at the energy minimum)

## CP(C)[C@@H]1CCC[C@@H]2NCS[C@@H]2[C@@H]1B(O)O, C10H21BNO2PS

Frequencies (harmonic, cm-1): 46, 54, 87, 112, 119, 134, 169, 175, 197, 208, 218, 231, 242, 255, 272, 296, 302, 351, 384, 394, 441, 454, 486, 532, 544, 596, 629, 667, 680, 690, 712, 727, 745, 770, 824, 832, 839, 845, 866, 878, 911, 921, 938, 967, 974, 993, 1022, 1039, 1069, 1082, 1090, 1114, 1126, 1151, 1157, 1162, 1179, 1222, 1236, 1257, 1260, 1275, 1292, 1311, 1318, 1326, 1341, 1344, 1353, 1371, 1385, 1396, 1408, 1415, 1437, 1466, 1470, 1479, 1485, 1493, 1496, 1498, 1505, 1507, 2966, 2977, 3012, 3015, 3022, 3025, 3029, 3035, 3052, 3067, 3077, 3085, 3088, 3107, 3114, 3124, 3146, 3153, 3500, 3622, 3832
Zero-point energy: 199.1 kcal/mol
Entropy at 298.15 K (vibrations below 60 cm^-1 counted as 60): 547.0 J/(mol K)
Rotational constants (GHz): 0.726, 0.292, 0.279

37
CP(C)[C@@H]1CCC[C@@H]2NCS[C@@H]2[C@@H]1B(O)O
C -1.9461 -3.0549 -0.0579
P -0.2353 -2.7736 -0.6652
C 0.6359 -3.9290 0.4714
C 0.2907 -1.1528 0.1163
C -0.4726 -0.7933 1.3880
C 0.0298 0.4437 2.1310
C -0.2196 1.7530 1.3828
C 0.8968 2.1615 0.4373
N 0.5035 3.3398 -0.3260
C 1.5376 3.5946 -1.2852
S 2.0798 1.9550 -1.9638
C 1.3993 1.0461 -0.5256
C 0.3937 -0.0467 -0.9577
B -0.9586 0.5030 -1.5821
O -0.9644 1.4614 -2.5537
O -2.1672 0.0064 -1.1852
H -2.0192 -3.0409 1.0297
H -2.2606 -4.0357 -0.4153
H -2.6129 -2.3047 -0.4750
H 0.4356 -3.7071 1.5214
H 1.7098 -3.8821 0.2954
H 0.3054 -4.9466 0.2638
H 1.3266 -1.3750 0.4104
H -0.4236 -1.6463 2.0698
H -1.5266 -0.6438 1.1486
H -0.4881 0.4880 3.0905
H 1.0951 0.3423 2.3635
H -1.1601 1.6744 0.8279
H -0.3501 2.5736 2.0886
H 1.7646 2.4588 1.0346
H -0.3660 3.1467 -0.8117
H 2.3944 4.0581 -0.8020
H 1.1905 4.2223 -2.1008
H 2.2417 0.5391 -0.0524
H 0.8740 -0.5351 -1.8174
H -0.0561 1.7105 -2.7870
H -2.8775 0.3896 -1.7072

## CP(C)[C@@H]1CCC[C@@H]2NCS[C@@H]2[C@H]1B(O)O, C10H21BNO2PS

Frequencies (harmonic, cm-1): 24, 47, 67, 98, 102, 118, 135, 153, 177, 189, 212, 220, 235, 243, 249, 271, 300, 356, 383, 392, 408, 456, 472, 483, 516, 545, 547, 602, 637, 671, 708, 716, 728, 786, 796, 815, 830, 868, 869, 910, 911, 930, 955, 965, 968, 988, 1006, 1024, 1034, 1042, 1085, 1089, 1123, 1125, 1147, 1173, 1177, 1194, 1220, 1235, 1247, 1267, 1284, 1305, 1318, 1327, 1343, 1347, 1360, 1369, 1380, 1385, 1396, 1405, 1429, 1447, 1462, 1474, 1477, 1483, 1491, 1499, 1506, 1520, 2927, 2994, 2995, 3013, 3022, 3023, 3027, 3029, 3030, 3068, 3071, 3076, 3081, 3105, 3116, 3118, 3119, 3122, 3508, 3854, 3899
Zero-point energy: 197.9 kcal/mol
Entropy at 298.15 K (vibrations below 60 cm^-1 counted as 60): 563.2 J/(mol K)
Rotational constants (GHz): 0.631, 0.340, 0.260

37
CP(C)[C@@H]1CCC[C@@H]2NCS[C@@H]2[C@H]1B(O)O
C -1.1024 -1.0970 -2.8536
P -1.9139 0.2434 -1.8896
C -1.8081 1.6073 -3.1164
C -0.5894 0.7196 -0.6636
C 0.7636 1.0238 -1.3065
C 1.9147 1.3777 -0.3658
C 2.3914 0.1801 0.4510
C 1.6592 -0.0078 1.7692
N 1.8360 -1.3765 2.2455
C 1.1644 -1.4846 3.5272
S -0.4198 -0.6258 3.2756
C 0.1422 0.2016 1.7305
C -0.5915 -0.3259 0.4821
B -2.0907 -0.6678 0.9026
O -2.8261 0.3540 1.4280
O -2.6709 -1.9003 0.8058
H -0.8758 -1.9399 -2.2007
H -1.8061 -1.4461 -3.6089
H -0.1874 -0.7788 -3.3531
H -2.0129 2.5553 -2.6189
H -0.8398 1.6653 -3.6133
H -2.5782 1.4551 -3.8718
H -0.9855 1.6464 -0.2289
H 0.6285 1.8478 -2.0095
H 1.0859 0.1620 -1.8977
H 1.6341 2.2040 0.2939
H 2.7413 1.7428 -0.9777
H 3.4566 0.2753 0.6736
H 2.2768 -0.7311 -0.1409
H 2.0526 0.7202 2.4972
H 2.8205 -1.5987 2.3385
H 1.7031 -0.9924 4.3433
H 0.9795 -2.5244 3.7867
H -0.0934 1.2584 1.8528
H -0.0830 -1.2408 0.1553
H -3.7103 0.0683 1.6673
H -2.0653 -2.5704 0.4911

## C[S@@](=O)[C@@H]1CC[C@@H]1C1CCC1, C9H16OS

Frequencies (harmonic, cm-1): 62, 80, 95, 113, 150, 176, 205, 231, 247, 298, 355, 363, 471, 501, 577, 645, 700, 731, 766, 790, 862, 902, 917, 937, 939, 949, 956, 963, 968, 987, 1011, 1032, 1054, 1104, 1109, 1122, 1165, 1206, 1223, 1227, 1243, 1255, 1257, 1263, 1272, 1277, 1284, 1290, 1294, 1321, 1331, 1420, 1455, 1474, 1480, 1486, 1489, 1504, 1516, 3043, 3046, 3048, 3050, 3065, 3068, 3070, 3072, 3075, 3110, 3119, 3120, 3133, 3137, 3148, 3157
Zero-point energy: 148.1 kcal/mol
Entropy at 298.15 K (vibrations below 60 cm^-1 counted as 60): 447.7 J/(mol K)
Rotational constants (GHz): 1.593, 0.707, 0.553

27
C[S@@](=O)[C@@H]1CC[C@@H]1C1CCC1
C -3.4121 0.1738 1.2474
S -1.6504 -0.1634 1.3736
O -1.4865 -1.6047 1.0505
C -1.1896 0.7804 -0.0959
C -1.5384 0.1698 -1.4659
C -0.1714 0.6754 -1.9796
C 0.3074 0.8232 -0.5120
C 1.1633 -0.3318 -0.0511
C 2.6295 -0.3623 -0.5417
C 3.0319 -0.8991 0.8495
C 1.6989 -0.3467 1.4003
H -3.7622 -0.1425 0.2666
H -3.8971 -0.4128 2.0232
H -3.5949 1.2345 1.4102
H -1.5932 1.7845 0.0462
H -1.5711 -0.9164 -1.3900
H -2.4354 0.5318 -1.9618
H -0.2577 1.6379 -2.4803
H 0.4038 -0.0049 -2.6048
H 0.8098 1.7614 -0.2708
H 0.6725 -1.2830 -0.2637
H 2.8662 -0.9661 -1.4154
H 3.0046 0.6511 -0.6960
H 3.9558 -0.5289 1.2875
H 3.0410 -1.9874 0.8649
H 1.1560 -0.9434 2.1295
H 1.8194 0.6696 1.7797

## Clc1nc(-c2ccccc2)cs1, C9H6ClNS

Frequencies (harmonic, cm-1): 30, 86, 112, 212, 246, 277, 311, 388, 408, 472, 515, 539, 626, 643, 681, 701, 708, 743, 788, 856, 860, 912, 938, 991, 1008, 1017, 1047, 1072, 1080, 1102, 1174, 1201, 1226, 1306, 1336, 1365, 1479, 1480, 1522, 1565, 1631, 1654, 3180, 3187, 3197, 3207, 3214, 3259
Zero-point energy: 79.4 kcal/mol
Entropy at 298.15 K (vibrations below 60 cm^-1 counted as 60): 414.0 J/(mol K)
Rotational constants (GHz): 1.936, 0.369, 0.312

18
Clc1nc(-c2ccccc2)cs1
Cl 3.9035 2.7167 -1.5163
C 2.8978 1.3545 -1.2897
N 1.7775 1.3932 -0.6533
C 1.1919 0.1402 -0.6464
C -0.0999 -0.0450 0.0296
C -0.5617 0.9182 0.9283
C -1.7732 0.7396 1.5854
C -2.5378 -0.3978 1.3520
C -2.0872 -1.3568 0.4499
C -0.8784 -1.1805 -0.2087
C 1.9145 -0.8289 -1.2869
S 3.3602 -0.1751 -1.9303
H 0.0358 1.8009 1.1027
H -2.1199 1.4910 2.2806
H -3.4800 -0.5344 1.8631
H -2.6813 -2.2380 0.2536
H -0.5481 -1.9224 -0.9228
H 1.6863 -1.8754 -1.3908